# Conformers of O=C(Nc1csc2ncccc12)[C@H]1C[C@@H]2CCS[C@@H]2N1, calculated (gas phase, atoms numbered as in the SMILES, hydrogens last, ±0.1 kcal/mol)

{"conformer": "1", "shape": "O1-C2-N3-C4 0°; C2-N3-C4-C5 1°; O1-C2-C13-C14 44°; hydrogen bond N3-H···N20 2.07 Å", "energy_above_the_lowest_kcal_per_mol": 0.00}
{"conformer": "2", "shape": "O1-C2-N3-C4 1°; C2-N3-C4-C5 4°; O1-C2-C13-C14 48°; hydrogen bond N3-H···N20 2.06 Å", "energy_above_the_lowest_kcal_per_mol": 0.04}
{"conformer": "3", "shape": "O1-C2-N3-C4 2°; C2-N3-C4-C5 -1°; O1-C2-C13-C14 25°", "energy_above_the_lowest_kcal_per_mol": 2.67}
{"conformer": "4", "shape": "O1-C2-N3-C4 1°; C2-N3-C4-C5 2°; O1-C2-C13-C14 -70°", "energy_above_the_lowest_kcal_per_mol": 4.03}